# Calculated geometry and vibrations (isolated molecules, Å, at the energy minimum)

## N#Cc1ccc(C[C@@H](S)C#N)cc1, C10H8N2S

Harmonic vibrations (cm^-1): 37, 52, 78, 120, 138, 165, 210, 242, 265, 328, 369, 411, 414, 463, 499, 548, 554, 626, 648, 656, 712, 765, 825, 856, 858, 863, 974, 980, 993, 996, 1035, 1043, 1132, 1202, 1213, 1219, 1231, 1246, 1303, 1323, 1352, 1376, 1446, 1485, 1549, 1612, 1661, 2283, 2288, 2700, 3052, 3081, 3113, 3188, 3193, 3211, 3213
Zero-point energy: 403 kJ/mol
Entropy at 298.15 K (vibrations below 60 cm^-1 counted as 60): 460.8 J/(mol K)
Rotational constants (GHz): 1.398, 0.389, 0.353

21
C10H8N2S
C 1.5345 0.4160 -1.5748
C 2.3053 -0.4506 -0.7988
S -2.9640 -0.2416 -1.0359
H -1.8254 -0.8946 -1.2989
C -2.5299 0.2089 0.6716
H -3.4226 0.7125 1.0438
C -0.0520 0.6235 0.2413
H -1.6098 2.0862 0.2489
N -2.1214 -1.9148 2.1495
C -2.3250 -0.9861 1.4908
C 3.5183 -0.9996 -1.3330
C -1.3374 1.1791 0.7863
N 4.4972 -1.4411 -1.7663
H -0.2367 1.6153 -1.6522
C 1.9027 -0.7783 0.4967
H 2.5062 -1.4468 1.0929
C 0.3631 0.9448 -1.0520
H -1.2162 1.4329 1.8408
C 0.7323 -0.2390 1.0097
H 0.4248 -0.4962 2.0138
H 1.8560 0.6694 -2.5743

## CN(C)c1cc([N+](=O)[O-])ccn1, C7H9N3O2

Harmonic vibrations (cm^-1): 42, 71, 104, 117, 142, 177, 192, 251, 304, 352, 414, 441, 481, 559, 569, 576, 698, 744, 759, 799, 834, 881, 894, 985, 988, 1020, 1089, 1104, 1130, 1136, 1164, 1215, 1262, 1309, 1336, 1385, 1388, 1448, 1453, 1487, 1492, 1504, 1513, 1524, 1555, 1590, 1618, 1669, 3003, 3017, 3091, 3114, 3148, 3167, 3181, 3256, 3261
Zero-point energy: 431 kJ/mol
Entropy at 298.15 K (vibrations below 60 cm^-1 counted as 60): 439.6 J/(mol K)
Rotational constants (GHz): 1.920, 0.609, 0.466

21
C7H9N3O2
N -1.5403 -0.0443 0.4403
H 2.2619 0.4822 1.4303
N 0.2959 1.2017 1.0788
N 0.6439 -1.8934 -2.6588
H 1.5632 -0.1439 -0.9225
H -1.9616 -2.2665 -2.0756
H -3.1582 -1.1306 -0.1866
C -0.4430 1.5866 2.2678
C -0.2490 0.2637 0.2494
H -1.4682 1.8221 2.0053
H 2.0991 1.6483 0.1051
C -1.4692 -1.5597 -1.4304
C 0.5178 -0.3457 -0.7688
H -0.4596 0.7891 3.0160
C 1.7320 1.3794 1.0941
C -2.1150 -0.9213 -0.3836
C -0.1289 -1.2412 -1.5855
H 1.9712 2.1953 1.7691
O 1.8340 -1.6306 -2.7423
O 0.0419 -2.6570 -3.3968
H 0.0323 2.4655 2.6947